## Computed conformers (isolated molecules, atoms numbered as in the SMILES, hydrogens last, machine-learned potential, ±0.1 kcal/mol)

### CO[C@H]1CC[C@H](Cc2nn[nH]n2)[C@@H]1[C@H](O)c1cccnn1

conformer: shape | energy above the lowest (kcal/mol)
1: C1-O2-C3-C4 74°; C5-C6-C7-C8 62°; C6-C7-C8-N9 44°; C6-C13-C14-O15 178°; C13-C14-O15-H36 23°; hydrogen bond O15-H···O2 1.94 Å | 0.00
2: C1-O2-C3-C4 164°; C5-C6-C7-C8 173°; C6-C7-C8-N9 -93°; C6-C13-C14-O15 -66°; C13-C14-O15-H36 -111°; hydrogen bond O15-H···N21 1.99 Å | 0.06
3: C1-O2-C3-C4 82°; C5-C6-C7-C8 64°; C6-C7-C8-N9 -101°; C6-C13-C14-O15 -66°; C13-C14-O15-H36 -112°; hydrogen bond O15-H···N21 1.94 Å | 0.08
4: C1-O2-C3-C4 76°; C5-C6-C7-C8 -56°; C6-C7-C8-N9 -108°; C6-C13-C14-O15 -58°; C13-C14-O15-H36 -123°; hydrogen bond O15-H···N21 1.94 Å | 1.99
5: C1-O2-C3-C4 169°; C5-C6-C7-C8 69°; C6-C7-C8-N9 -101°; C6-C13-C14-O15 -71°; C13-C14-O15-H36 -111°; hydrogen bond O15-H···N21 1.97 Å | 2.00

### CO[C@H]1CC[C@@H](Cc2nn[nH]n2)[C@H]1[C@H](O)c1cccnn1

1: C1-O2-C3-C4 76°; C5-C6-C7-C8 -59°; C6-C7-C8-N9 -53°; C6-C13-C14-O15 -59°; C13-C14-O15-H36 -87°; hydrogen bond O15-H···N21 2.12 Å | 0.00
2: C1-O2-C3-C4 78°; C5-C6-C7-C8 -64°; C6-C7-C8-N9 -69°; C6-C13-C14-O15 64°; C13-C14-O15-H36 38°; hydrogen bond O15-H···O2 1.88 Å | 0.34
3: C1-O2-C3-C4 74°; C5-C6-C7-C8 54°; C6-C7-C8-N9 -63°; C6-C13-C14-O15 61°; C13-C14-O15-H36 45°; hydrogen bond O15-H···O2 1.94 Å | 1.20
4: C1-O2-C3-C4 67°; C5-C6-C7-C8 -176°; C6-C7-C8-N9 67°; C6-C13-C14-O15 -168°; C13-C14-O15-H36 -47°; hydrogen bond O15-H···O2 1.94 Å | 1.55
5: C1-O2-C3-C4 91°; C5-C6-C7-C8 -61°; C6-C7-C8-N9 -56°; C6-C13-C14-O15 -59°; C13-C14-O15-H36 170° | 2.49